# Isomers (computed, isolated molecules, 298.15 K)

## C9H12O3 (±0.02 eV)

isomer: enthalpy above the lowest of these (eV)
- COCc1ccc(CC(C)=O)o1: 0.897
- OCCOc1cccc(CO)c1: 0.423
- CC(=O)Cc1ccc(CCO)o1: 0.365
- CC(=O)Oc1ccc(C(C)C)o1: 0.000
- COCOc1cccc(OC)c1: 0.936
- COc1cccc(OCCO)c1: 0.686

## C15H13NO2 (±0.012 eV)

- NC(=O)c1cccc(/C=C\Oc2ccccc2)c1: 0.000
- NC(=O)c1cccc(/C=C/Oc2ccccc2)c1: 0.044

## C11H10F3NO3 (±0.012 eV)

- COc1ccc(CC(=O)O/N=C/C(F)(F)F)cc1: 0.000
- COc1ccc(CC(=O)O/N=C\C(F)(F)F)cc1: 0.083

## C10H14F3N5O3 (±0.013 eV)

- O=C(Nc1nnn[nH]1)[C@]1(OC(F)(F)F)CCC[C@@H]1CCO: 0.073
- O=C(Nc1nnn[nH]1)[C@]1(OC(F)(F)F)CCC[C@H]1CCO: 0.000

## C7H14ClNO (±0.009 eV)

- CC(C)(C)/C(CCCl)=N/O: 0.000
- CC(C)(C)/C(CCCl)=N\O: 0.156

## C10H19ClOSi (±0.01 eV)

- C=C[C@H](OC/C=C/CCl)[Si](C)(C)C: 0.000
- C=C[C@H](OC/C=C\CCl)[Si](C)(C)C: 0.026